**Bond strengths, calculated (gas phase, 298.15 K, machine-learned potential, ±2 kJ/mol)**

**N#Cc1ccc(CC(F)c2ccncc2)cc1**

bond,radicals formed,bond dissociation enthalpy (kJ/mol)
C-C,[CH2]c1ccc(C#N)cc1 + F[CH]c1ccncc1,284.3
C-H,N#Cc1ccc(C[C](F)c2ccncc2)cc1 + [H],371.8
C-H,N#Cc1ccc([CH]C(F)c2ccncc2)cc1 + [H],378.7
C-F,N#Cc1ccc(C[CH]c2ccncc2)cc1 + [F],431.6
C-C,N#Cc1ccc(C[CH]F)cc1 + [c]1ccncc1,435.0
C-C,N#Cc1cc[c]cc1 + [CH2]C(F)c1ccncc1,442.6
C-H,N#Cc1ccc(CC(F)c2c[c]ncc2)cc1 + [H],449.8
C-H,N#Cc1ccc(CC(F)c2[c]cncc2)cc1 + [H],472.8
C-H,N#Cc1c[c]c(CC(F)c2ccncc2)cc1 + [H],474.7
C-H,N#Cc1[c]cc(CC(F)c2ccncc2)cc1 + [H],479.0
C-C,[C]#N + FC(Cc1cc[c]cc1)c1ccncc1,560.0

**CC(C)C1CCCCC1C(C)C**

bond,radicals formed,bond dissociation enthalpy (kJ/mol)
C-C,C[CH]C + CC(C)C1[CH]CCCC1,350.5
C-C,[CH3] + C[CH]C1CCCCC1C(C)C,360.0
C-H,C[C](C)C1CCCCC1C(C)C + [H],396.8
C-H,CC(C)[C]1CCCCC1C(C)C + [H],405.8
C-H,CC(C)C1[CH]CCCC1C(C)C + [H],412.1
C-H,CC(C)C1C[CH]CCC1C(C)C + [H],414.0
C-H,[CH2]C(C)C1CCCCC1C(C)C + [H],423.4

**C=CC=CC=CN**

bond,radicals formed,bond dissociation enthalpy (kJ/mol)
N-H,C=CC=CC=C[NH] + [H],326.4
C-H,C=[C]C=CC=CN + [H],397.8
C-H,C=CC=C[C]=CN + [H],419.5
C-H,C=CC=[C]C=CN + [H],420.9
C-N,[CH]=CC=CC=C + [NH2],432.7
C-H,C=C[C]=CC=CN + [H],437.3
C-H,C=CC=CC=[C]N + [H],449.1
C-H,[CH]=CC=CC=CN + [H],467.3
C-C,[CH]=C + [CH]=CC=CN,491.7
C-C,[CH]=CC=C + [CH]=CN,501.1

**O=Cc1cc(C=O)on1**

bond,radicals formed,bond dissociation enthalpy (kJ/mol)
C-H,O=[C]c1cc(C=O)no1 + [H],386.9
C-H,O=[C]c1cc(C=O)on1 + [H],389.6
C-C,[CH]=O + O=Cc1c[c]no1,421.6
C-C,O=Cc1c[c]on1 + [CH]=O,426.4
C-H,O=Cc1[c]c(C=O)on1 + [H],518.9

**O=C(O)Nc1ccc(Cl)cc1**

bond,radicals formed,bond dissociation enthalpy (kJ/mol)
C-N,O=[C]O + [NH]c1ccc(Cl)cc1,368.3
C-Cl,O=C(O)Nc1cc[c]cc1 + [Cl],407.4
N-H,O=C(O)[N]c1ccc(Cl)cc1 + [H],412.7
C-O,O=[C]Nc1ccc(Cl)cc1 + [OH],457.5
O-H,[O]C(=O)Nc1ccc(Cl)cc1 + [H],464.6
C-N,[NH]C(=O)O + Clc1cc[c]cc1,467.2
C-H,O=C(O)Nc1[c]cc(Cl)cc1 + [H],474.6
C-H,O=C(O)Nc1c[c]c(Cl)cc1 + [H],478.9

**CC(=O)Nc1nc(C(N)=O)c[nH]1**

bond,radicals formed,bond dissociation enthalpy (kJ/mol)
C-N,C[C]=O + [NH]c1nc(C(N)=O)c[nH]1,341.3
N-H,CC(=O)NC1=NC(C(N)=O)=C[N]1 + [H],382.8
C-C,[CH3] + NC(=O)c1c[nH]c(N[C]=O)n1,384.1
N-H,CC(=O)[N]c1nc(C(N)=O)c[nH]1 + [H],389.6
C-H,[CH2]C(=O)Nc1nc(C(N)=O)c[nH]1 + [H],409.2
C-N,CC(=O)Nc1nc([C]=O)c[nH]1 + [NH2],427.7
C-C,CC(=O)Nc1n[c]c[nH]1 + N[C]=O,463.5
N-H,CC(=O)Nc1nc(C([NH])=O)c[nH]1 + [H],480.2
C-N,CC([NH])=O + NC(=O)c1c[nH][c]n1,505.6
C-H,CC(=O)Nc1nc(C(N)=O)[c][nH]1 + [H],512.8

**C=CSC(Cl)C=C**

bond,radicals formed,bond dissociation enthalpy (kJ/mol)
C-S,C=C[S] + C=C[CH]Cl,210.5
C-Cl,C=C[CH]SC=C + [Cl],268.6
C-H,C=CS[C](Cl)C=C + [H],339.7
C-S,[CH]=C + C=CC([S])Cl,362.1
C-C,C=CS[CH]Cl + [CH]=C,389.0
C-H,C=[C]SC(Cl)C=C + [H],437.9
C-H,C=[C]C(Cl)SC=C + [H],455.1
C-H,[CH]=CSC(Cl)C=C + [H],464.5
C-H,[CH]=CC(Cl)SC=C + [H],469.6

**COC(=O)CC(C)S(C)(=O)=O**

bond,radicals formed,bond dissociation enthalpy (kJ/mol)
C-S,COC(=O)CC(C)[S](=O)=O + [CH3],298.3
C-S,C[CH]CC(=O)OC + C[S](=O)=O,300.2
C-C,[CH2]C(=O)OC + C[CH]S(C)(=O)=O,362.1
C-O,[CH3] + CC(CC([O])=O)S(C)(=O)=O,372.4
C-C,COC(=O)C[CH]S(C)(=O)=O + [CH3],379.5
C-C,CO[C]=O + [CH2]C(C)S(C)(=O)=O,389.7
C-H,COC(=O)[CH]C(C)S(C)(=O)=O + [H],391.0
C-H,COC(=O)C[C](C)S(C)(=O)=O + [H],414.5
C-H,[CH2]OC(=O)CC(C)S(C)(=O)=O + [H],417.2
C-O,C[O] + CC(C[C]=O)S(C)(=O)=O,422.8
C-H,[CH2]C(CC(=O)OC)S(C)(=O)=O + [H],424.3
C-H,[CH2]S(=O)(=O)C(C)CC(=O)OC + [H],436.6